Deprotonation enthalpies (calculated, gas phase, 298.15 K, ±0.02 eV)

**FC(F)(F)c1cc2nn[nH]c2nn1**

ion formed	atom	deprotonation enthalpy (eV)
FC(F)(F)c1cc2nn[n-]c2nn1	N	13.697

**CC1CC(C(C)C)OC1=O**

ion formed	atom	deprotonation enthalpy (eV)
C[C-]1CC(C(C)C)OC1=O	C	15.991

**NCC(CCCO)C(N)=O**

ion formed	atom	deprotonation enthalpy (eV)
[NH-]C(=O)C(CN)CCCO	N	15.183
NC[C-](CCCO)C(N)=O	C	15.811

**CCC(Cc1cccs1)C(=O)O**

ion formed	atom	deprotonation enthalpy (eV)
CCC(Cc1cccs1)C(=O)[O-]	O	14.778
CC[C-](Cc1cccs1)C(=O)O	C	15.739

**CC(=O)NC(=O)CCC(=O)OC(C)=O**

ion formed	atom	deprotonation enthalpy (eV)
CC(=O)[N-]C(=O)CCC(=O)OC(C)=O	N	14.593
CC(=O)NC(=O)C[CH-]C(=O)OC(C)=O	C	14.729
[CH2-]C(=O)OC(=O)CCC(=O)NC(C)=O	C	14.959
CC(=O)NC(=O)[CH-]CC(=O)OC(C)=O	C	15.017
[CH2-]C(=O)NC(=O)CCC(=O)OC(C)=O	C	15.389

**COC(=O)c1nc(OC(C)=O)c[nH]1**

ion formed	atom	deprotonation enthalpy (eV)
COC(=O)c1nc(OC(C)=O)c[n-]1	N	14.504
[CH2-]C(=O)Oc1c[nH]c(C(=O)OC)n1	C	15.642